**Conformers (calculated, gas phase, atoms numbered as in the SMILES, hydrogens last, ±0.1 kcal/mol)**

**CC(=O)[C@@]1(Cl)C[C@H](NC=O)CCC[C@]1(N)F**

| conformer | shape | energy above the lowest (kcal/mol) |
| --- | --- | --- |
| 1 | C1-C2-C4-Cl5 10°; C6-C7-N8-C9 90°; C7-N8-C9-O10 7°; C13-C14-N15-H31 -50° | 0.00 |
| 2 | C1-C2-C4-Cl5 12°; C6-C7-N8-C9 117°; C7-N8-C9-O10 177°; C13-C14-N15-H31 -177°; hydrogen bond N15-H···O3 2.14 Å | 0.37 |
| 3 | C1-C2-C4-Cl5 64°; C6-C7-N8-C9 162°; C7-N8-C9-O10 1°; C13-C14-N15-H31 -55° | 0.86 |
| 4 | C1-C2-C4-Cl5 -70°; C6-C7-N8-C9 73°; C7-N8-C9-O10 -2°; C13-C14-N15-H31 -169°; hydrogen bond N15-H···O3 1.99 Å | 1.21 |

**CC(=O)[C@@]1(Cl)CCC[C@@H](F)[C@@H]1C=O**

| conformer | shape | energy above the lowest (kcal/mol) |
| --- | --- | --- |
| 1 | C1-C2-C4-Cl5 -13°; C9-C11-C12-O13 -145°; C2 on C4 equatorial; Cl5 on C4 axial; F10 on C9 equatorial; C12 on C11 equatorial | 0.00 |
| 2 | C1-C2-C4-Cl5 -36°; C9-C11-C12-O13 -13°; C2 on C4 equatorial; Cl5 on C4 axial; F10 on C9 equatorial; C12 on C11 equatorial | 2.49 |
| 3 | C1-C2-C4-Cl5 72°; C9-C11-C12-O13 60°; C2 on C4 axial; Cl5 on C4 equatorial; F10 on C9 axial; C12 on C11 axial | 2.50 |
| 4 | C1-C2-C4-Cl5 165°; C9-C11-C12-O13 150°; C2 on C4 equatorial; Cl5 on C4 axial; F10 on C9 equatorial; C12 on C11 equatorial | 4.07 |